**Computed acidities of CCC1=CC(CC#N)C1 (gas phase, 298.15 K, from a machine-learned potential, ±2 kJ/mol)**

| ion formed | atom | deprotonation enthalpy (kJ/mol) |
| --- | --- | --- |
| CCC1=CC([CH-]C#N)C1 | C | 1558.8 |